## Enthalpies of homolysis (computed, gas phase, 298.15 K, ±0.02 eV)

### CCC(N)CCC(=O)O

bond	radicals formed	enthalpy of homolysis (eV)
C-O	CCC(N)CC[C]=O + hydroxyl radical, [OH]	4.751
O-H	CCC(N)CCC([O])=O + hydrogen atom, [H]	4.708
C-H	[CH2]CC(N)CCC(=O)O + hydrogen atom, [H]	4.378
N-H	CCC([NH])CCC(=O)O + hydrogen atom, [H]	4.321
C-H	C[CH]C(N)CCC(=O)O + hydrogen atom, [H]	4.303
C-H	CCC(N)[CH]CC(=O)O + hydrogen atom, [H]	4.250
C-H	CCC(N)C[CH]C(=O)O + hydrogen atom, [H]	4.087
C-C	[CH2]CC(N)CC + O=[C]O	4.037
C-H	CC[C](N)CCC(=O)O + hydrogen atom, [H]	3.936
C-C	methyl radical, [CH3] + [CH2]C(N)CCC(=O)O	3.873
C-C	[CH2]C(N)CC + [CH2]C(=O)O	3.758
C-N	CC[CH]CCC(=O)O + amino radical, [NH2]	3.747
C-C	CC[CH]N + [CH2]CC(=O)O	3.612
C-C	ethyl radical, [CH2]C + N[CH]CCC(=O)O	3.515

### N#CC1CC(O)OC1=O

bond	radicals formed	enthalpy of homolysis (eV)
C-C	[C]#N + O=C1[CH]CC(O)O1	4.786
O-H	N#CC1CC([O])OC1=O + hydrogen atom, [H]	4.726
C-H	N#CC1[CH]C(O)OC1=O + hydrogen atom, [H]	4.480
C-O	N#CC1C[CH]OC1=O + hydroxyl radical, [OH]	4.404
C-H	N#CC1C[C](O)OC1=O + hydrogen atom, [H]	4.278
C-H	N#C[C]1CC(O)OC1=O + hydrogen atom, [H]	3.849

### CN(CF)C(=O)CBr

bond	radicals formed	enthalpy of homolysis (eV)
C-F	[CH2]N(C)C(=O)CBr + fluorine atom, [F]	4.714
C-H	CN([CH]F)C(=O)CBr + hydrogen atom, [H]	4.309
C-N	C[N]C(=O)CBr + [CH2]F	4.137
C-H	CN(CF)C(=O)[CH]Br + hydrogen atom, [H]	4.137
C-H	[CH2]N(CF)C(=O)CBr + hydrogen atom, [H]	4.135
C-N	methyl radical, [CH3] + O=C(CBr)[N]CF	3.996
C-N	C[N]CF + O=[C]CBr	3.956
C-C	CN([C]=O)CF + [CH2]Br	3.615
C-Br	[CH2]C(=O)N(C)CF + bromine atom, [Br]	2.813

### N#Cc1ccc[nH]1

bond	radicals formed	enthalpy of homolysis (eV)
C-C	[C]#N + [c]1ccc[nH]1	6.137
C-H	N#Cc1[c]cc[nH]1 + hydrogen atom, [H]	5.228
C-H	N#Cc1cc[c][nH]1 + hydrogen atom, [H]	5.217
C-H	N#Cc1c[c]c[nH]1 + hydrogen atom, [H]	5.210
N-H	N#CC1=CC=C[N]1 + hydrogen atom, [H]	4.191

### COC1(C=O)CCCC1

bond	radicals formed	enthalpy of homolysis (eV)
C-H	COC1(C=O)C[CH]CC1 + hydrogen atom, [H]	4.203
C-H	COC1(C=O)[CH]CCC1 + hydrogen atom, [H]	4.191
C-H	[CH2]OC1(C=O)CCCC1 + hydrogen atom, [H]	4.139
C-H	COC1([C]=O)CCCC1 + hydrogen atom, [H]	3.839
C-O	methyl radical, [CH3] + [O]C1(C=O)CCCC1	3.519
C-C	CO[C]1CCCC1 + formyl radical, [CH]=O	3.381
C-O	methoxy radical, C[O] + O=C[C]1CCCC1	3.165

### CSCC(N)C#N

bond	radicals formed	enthalpy of homolysis (eV)
C-C	CSC[CH]N + [C]#N	4.772
N-H	CSCC([NH])C#N + hydrogen atom, [H]	4.521
C-H	[CH2]SCC(N)C#N + hydrogen atom, [H]	4.120
C-H	CS[CH]C(N)C#N + hydrogen atom, [H]	4.103
C-H	CSC[C](N)C#N + hydrogen atom, [H]	3.514
C-N	CSC[CH]C#N + amino radical, [NH2]	3.364
C-S	C[S] + [CH2]C(N)C#N	3.246
C-S	methyl radical, [CH3] + N#CC(N)C[S]	3.224
C-C	[CH2]SC + N#C[CH]N	2.903

### C=Cc1nc(O)co1

bond	radicals formed	enthalpy of homolysis (eV)
C-C	vinyl radical, [CH]=C + Oc1co[c]n1	5.461
C-H	C=Cc1nc(O)[c]o1 + hydrogen atom, [H]	5.244
C-O	C=Cc1n[c]co1 + hydroxyl radical, [OH]	5.113
C-H	[CH]=Cc1nc(O)co1 + hydrogen atom, [H]	4.901
C-H	C=[C]c1nc(O)co1 + hydrogen atom, [H]	4.604
O-H	C=Cc1nc([O])co1 + hydrogen atom, [H]	3.580

### NC=CC(F)C=O

bond	radicals formed	enthalpy of homolysis (eV)
C-H	NC=[C]C(F)C=O + hydrogen atom, [H]	4.936
C-H	N[C]=CC(F)C=O + hydrogen atom, [H]	4.653
C-N	amino radical, [NH2] + [CH]=CC(F)C=O	4.596
C-C	[CH]=CN + O=C[CH]F	4.158
N-H	[NH]C=CC(F)C=O + hydrogen atom, [H]	3.967
C-H	NC=CC(F)[C]=O + hydrogen atom, [H]	3.919
C-F	NC=C[CH]C=O + fluorine atom, [F]	3.622
C-H	NC=C[C](F)C=O + hydrogen atom, [H]	3.084
C-C	NC=C[CH]F + formyl radical, [CH]=O	2.972